Calculated bonds broken and formed (gas phase, 298.15 K, bond dissociation enthalpies in kJ/mol, machine-learned potential, ±1.9 kJ/mol)

CCCC(O)C=O + F → O=CC(O)F + CCC: ΔH 36.4 kJ/mol
  broken: C-C in CCCC(O)C=O 296.1, F-H in F 570.3
  formed: C-F in O=CC(O)F 405.9, C-H in CCC 424.1